Tautomers, computed (gas phase, 298.15 K, ±0.6 kcal/mol):

tautomer A: tautomer B; ΔH (A to B) (kcal/mol); ΔG (A to B) (kcal/mol)
C=CN1CCC(C(=O)OC)C=C1O: C=CN1CCC(C(=O)OC)CC1=O; -22.1; -22.0
C=CN1CCC(=C(O)OC)CC1=O: C=CN1CCC(C(=O)OC)CC1=O; -27.1; -26.6
C=CN1CCC(=C(O)OC)C=C1O: C=CN1CCC(C(=O)OC)CC1=O; -44.6; -44.0